## Reaction enthalpies from bond strengths (calculated, isolated molecules, 298.15 K, bond dissociation enthalpies in kcal/mol, ±0.6 kcal/mol)

C=COC(C=Cc1ccc(Cl)cc1)COC + hydrogen chloride (Cl) -> C=COC(C=CCl)COC + chlorobenzene (Clc1ccccc1): ΔH 11.9 kcal/mol
  broken: C-C in C=COC(C=Cc1ccc(Cl)cc1)COC 117.7, Cl-H in hydrogen chloride (Cl) 103.0
  formed: C-Cl in C=COC(C=CCl)COC 95.4, C-H in chlorobenzene (Clc1ccccc1) 113.4

C=COC(C=Cc1ccc(F)cc1)C(C)=O + chloromethane (CCl) -> methane (C) + C=COC(C=Cc1ccc(F)c(Cl)c1)C(C)=O: ΔH -1.6 kcal/mol
  broken: H-C in C=COC(C=Cc1ccc(F)cc1)C(C)=O 115.3, C-Cl in chloromethane (CCl) 83.6
  formed: H-C in methane (C) 104.7, C-Cl in C=COC(C=Cc1ccc(F)c(Cl)c1)C(C)=O 95.8